# Deprotonation enthalpies, calculated (isolated molecules, 298.15 K, from a machine-learned potential, ±0.6 kcal/mol)

## CC(=O)NCSCCO

ion formed         atom  deprotonation enthalpy (kcal/mol)
CC(=O)[N-]CSCCO    N     348.2
[CH2-]C(=O)NCSCCO  C     362.5

## c1ncnc(Cc2[nH]nnc2Sc2cnc3c(n2)CCCC3)n1

ion formed                              atom  deprotonation enthalpy (kcal/mol)
c1ncnc(Cc2[n-]nnc2Sc2cnc3c(n2)CCCC3)n1  N     327.2